Bonds broken and formed (calculated, isolated molecules, 298.15 K, bond dissociation enthalpies in kcal/mol, from a machine-learned potential, ±0.5 kcal/mol)

O=C(NCO)NCCl + N (ammonia) -> NC(Cl)NC(=O)NCO + [H][H] (hydrogen): ΔH 12.6 kcal/mol
  broken: C-H in O=C(NCO)NCCl 95.9, N-H in N (ammonia) 107.2
  formed: C-N in NC(Cl)NC(=O)NCO 86.4, H-H in [H][H] (hydrogen) 104.1